# Calculated conformers (isolated molecules, atoms numbered as in the SMILES, hydrogens last, ±0.1 kcal/mol)

## COc1ccc(C#CCO)cc1

conformer,shape,relative energy (kcal/mol)
1,C1-O2-C3-C4 180°; C8-C9-O10-H20 49°,0.00
2,C1-O2-C3-C4 0°; C8-C9-O10-H20 -179°,1.94

## O/C(=C/CCl)CC(F)F

conformer,shape,relative energy (kcal/mol)
1,H10-O1-C2-C3 -2°; C2-C3-C4-Cl5 103°; O1-C2-C6-C7 -76°; C2-C6-C7-F8 174°,0.00
2,H10-O1-C2-C3 -159°; C2-C3-C4-Cl5 -80°; O1-C2-C6-C7 -72°; C2-C6-C7-F8 62°,0.63
3,H10-O1-C2-C3 -4°; C2-C3-C4-Cl5 -113°; O1-C2-C6-C7 -74°; C2-C6-C7-F8 -70°,0.93
4,H10-O1-C2-C3 -3°; C2-C3-C4-Cl5 -96°; O1-C2-C6-C7 -92°; C2-C6-C7-F8 -179°,1.22
5,H10-O1-C2-C3 164°; C2-C3-C4-Cl5 -98°; O1-C2-C6-C7 68°; C2-C6-C7-F8 -63°,1.41

16
O/C(=C/CCl)CC(F)F conformer 1, 0.00 kcal/mol
O -2.072 0.531 -0.297
C -0.735 0.264 -0.381
C 0.147 1.109 -0.924
C 1.607 0.866 -0.989
Cl 2.116 0.343 -2.641
C -0.442 -1.068 0.226
C -0.467 -1.010 1.734
F -0.323 -2.261 2.240
F 0.588 -0.276 2.184
H -2.242 1.406 -0.658
H -0.217 2.030 -1.366
H 1.936 0.092 -0.306
H 2.169 1.772 -0.787
H 0.525 -1.453 -0.085
H -1.212 -1.769 -0.094
H -1.377 -0.575 2.143

16
O/C(=C/CCl)CC(F)F conformer 2, 0.63 kcal/mol
O 1.632 -1.407 -0.371
C 0.690 -0.428 -0.457
C -0.061 -0.349 -1.560
C -1.086 0.699 -1.788
Cl -2.641 0.334 -0.929
C 0.581 0.493 0.721
C -0.043 -0.188 1.914
F 0.753 -1.232 2.314
F -0.103 0.673 2.955
H 1.852 -1.556 0.552
H 0.070 -1.112 -2.315
H -1.349 0.776 -2.837
H -0.788 1.679 -1.430
H -0.038 1.354 0.484
H 1.569 0.847 1.022
H -1.039 -0.583 1.725

16
O/C(=C/CCl)CC(F)F conformer 3, 0.93 kcal/mol
O -1.785 -0.634 1.014
C -0.836 0.019 0.277
C -0.480 1.285 0.514
C 0.581 2.028 -0.206
Cl 1.968 2.378 0.889
C -0.297 -0.901 -0.770
C 0.622 -1.941 -0.175
F 1.771 -1.352 0.244
F 0.961 -2.841 -1.135
H -2.076 -0.063 1.730
H -0.970 1.816 1.323
H 0.235 3.000 -0.547
H 0.989 1.478 -1.045
H -1.132 -1.421 -1.238
H 0.257 -0.371 -1.539
H 0.192 -2.482 0.665

16
O/C(=C/CCl)CC(F)F conformer 4, 1.22 kcal/mol
O -0.511 -1.094 1.896
C -0.380 -0.210 0.873
C 0.118 1.024 1.030
C 0.275 2.006 -0.067
Cl 1.945 1.986 -0.769
C -0.823 -0.817 -0.421
C 0.326 -1.463 -1.163
F -0.135 -1.969 -2.338
F 0.824 -2.501 -0.448
H -0.153 -0.705 2.699
H 0.462 1.328 2.012
H 0.130 3.022 0.283
H -0.393 1.821 -0.902
H -1.572 -1.583 -0.226
H -1.257 -0.068 -1.079
H 1.144 -0.778 -1.382

## O/C(=C\CCl)CC(F)F

conformer,shape,relative energy (kcal/mol)
1,H10-O1-C2-C3 -18°; C2-C3-C4-Cl5 60°; O1-C2-C6-C7 61°; C2-C6-C7-F8 67°,0.00
2,H10-O1-C2-C3 163°; C2-C3-C4-Cl5 -116°; O1-C2-C6-C7 66°; C2-C6-C7-F8 179°,0.52
3,H10-O1-C2-C3 -166°; C2-C3-C4-Cl5 -110°; O1-C2-C6-C7 -65°; C2-C6-C7-F8 64°,0.72
4,H10-O1-C2-C3 18°; C2-C3-C4-Cl5 -63°; O1-C2-C6-C7 173°; C2-C6-C7-F8 68°,1.45
5,H10-O1-C2-C3 162°; C2-C3-C4-Cl5 110°; O1-C2-C6-C7 63°; C2-C6-C7-F8 -62°,1.56

16
O/C(=C\CCl)CC(F)F conformer 1, 0.00 kcal/mol
O 1.075 1.064 -0.065
C -0.026 0.273 -0.158
C -1.045 0.303 0.708
C -1.059 1.159 1.924
Cl -0.912 2.928 1.539
C 0.048 -0.630 -1.343
C 1.240 -1.553 -1.267
F 1.090 -2.424 -0.234
F 1.306 -2.293 -2.405
H 0.887 1.810 0.518
H -1.894 -0.337 0.523
H -0.220 0.954 2.584
H -1.984 1.057 2.479
H -0.849 -1.240 -1.418
H 0.153 -0.034 -2.250
H 2.189 -1.038 -1.137

16
O/C(=C\CCl)CC(F)F conformer 2, 0.52 kcal/mol
O -1.163 0.617 -0.915
C -0.113 -0.081 -0.396
C -0.279 -1.345 0.004
C -1.588 -2.041 -0.034
Cl -2.135 -2.451 1.633
C 1.209 0.624 -0.349
C 1.207 1.800 0.594
F 2.426 2.387 0.606
F 0.320 2.747 0.147
H -0.960 1.556 -0.898
H 0.578 -1.886 0.379
H -1.534 -2.989 -0.561
H -2.358 -1.418 -0.471
H 1.980 -0.069 -0.018
H 1.481 0.999 -1.338
H 0.929 1.551 1.617

16
O/C(=C\CCl)CC(F)F conformer 3, 0.72 kcal/mol
O -1.048 0.963 -0.675
C -0.229 0.210 0.112
C -0.723 -0.825 0.799
C -2.149 -1.226 0.748
Cl -2.965 -0.879 2.318
C 1.207 0.630 0.192
C 1.932 0.509 -1.124
F 1.377 1.371 -2.037
F 3.224 0.880 -0.977
H -0.516 1.511 -1.258
H -0.060 -1.371 1.454
H -2.692 -0.675 -0.011
H -2.269 -2.293 0.591
H 1.726 0.010 0.919
H 1.282 1.672 0.511
H 1.903 -0.488 -1.560

16
O/C(=C\CCl)CC(F)F conformer 4, 1.45 kcal/mol
O 1.319 0.209 -1.409
C 0.483 0.056 -0.349
C -0.774 -0.390 -0.461
C -1.350 -0.840 -1.757
Cl -1.439 0.493 -2.988
C 1.177 0.457 0.914
C 0.309 0.494 2.141
F -0.089 -0.757 2.494
F 1.036 0.983 3.180
H 0.803 0.231 -2.224
H -1.392 -0.467 0.419
H -2.364 -1.201 -1.643
H -0.748 -1.610 -2.233
H 2.009 -0.222 1.105
H 1.599 1.453 0.774
H -0.582 1.111 2.036

## C#Cc1ccc([C@H]2CO2)[nH]1

conformer,shape,relative energy (kcal/mol)
1,C5-C6-C7-C8 126°,0.00
2,C5-C6-C7-C8 -52°,2.31

17
C#Cc1ccc([C@H]2CO2)[nH]1 conformer 1, 0.00 kcal/mol
C 2.310 -2.657 1.844
C 1.388 -2.026 1.385
C 0.313 -1.284 0.839
C -1.051 -1.411 1.010
C -1.674 -0.436 0.194
C -0.673 0.262 -0.446
C -0.714 1.399 -1.377
C 0.051 2.625 -1.123
O 0.514 1.655 -2.069
N 0.523 -0.252 -0.044
H 3.112 -3.222 2.248
H -1.529 -2.131 1.651
H -2.730 -0.257 0.091
H -1.603 1.473 -1.991
H -0.278 3.560 -1.556
H 0.634 2.690 -0.213
H 1.408 0.014 -0.440

17
C#Cc1ccc([C@H]2CO2)[nH]1 conformer 2, 2.31 kcal/mol
C 2.824 0.678 3.008
C 2.153 0.584 2.008
C 1.362 0.464 0.841
C 1.466 1.074 -0.392
C 0.416 0.582 -1.203
C -0.304 -0.314 -0.444
C -1.504 -1.099 -0.775
C -2.707 -0.467 -1.330
O -1.808 -1.203 -2.162
N 0.277 -0.381 0.790
H 3.421 0.769 3.881
H 2.227 1.784 -0.667
H 0.209 0.828 -2.229
H -1.630 -2.024 -0.220
H -3.674 -0.930 -1.181
H -2.695 0.604 -1.483
H -0.032 -0.948 1.558

## CS[C@H]1CCC[C@H]1OC(=O)[C@H]1CCCc2ccccc21

conformer,shape,relative energy (kcal/mol)
1,C1-S2-C3-C4 -174°; C6-C7-O8-C9 -90°; C7-O8-C9-O10 8°; O8-C9-C11-C12 -47°,0.00
2,C1-S2-C3-C4 170°; C6-C7-O8-C9 -150°; C7-O8-C9-O10 9°; O8-C9-C11-C12 -170°,0.86
3,C1-S2-C3-C4 -176°; C6-C7-O8-C9 -93°; C7-O8-C9-O10 5°; O8-C9-C11-C12 -75°,1.04
4,C1-S2-C3-C4 73°; C6-C7-O8-C9 -174°; C7-O8-C9-O10 6°; O8-C9-C11-C12 -144°,1.42
5,C1-S2-C3-C4 74°; C6-C7-O8-C9 -173°; C7-O8-C9-O10 4°; O8-C9-C11-C12 104°,1.86

## C[S@](=O)[C@@H]1C=C[C@H](C#N)C=C1

conformer,shape,relative energy (kcal/mol)
1,C1-S2-C4-C5 58°,0.00
2,C1-S2-C4-C5 -62°,2.03
3,C1-S2-C4-C5 -179°,3.54